Reaction energies (calculated, gas phase, 298.15 K, from a machine-learned potential, ±0.6 kcal/mol)

| reaction | type | reaction enthalpy (kcal/mol) |
| --- | --- | --- |
| CC + O=COC=NO → CC(=O)OC=NO + C | reverse of the exchange of groups with methane | -11.0 |
| CC(=O)OCNO → CC(=O)OC=NO + [H][H] | reverse of the hydrogenation of the C=N bond | 18.6 |
| O=C(CCl)OC=NO + Cl → CC(=O)OC=NO + ClCl | reverse of the chlorination of a saturated carbon | 22.1 |
| CC(=O)O + OC=NO → CC(=O)OC=NO + O | reverse of the hydrolysis of the C(=O)-O bond | 6.8 |
| CC1CCCC1(Cl)C(F)F + Cl → CC1CCCC1C(F)F + ClCl | reverse of the chlorination of a saturated carbon | 30.0 |
| CC1CCCC1C + FCF → CC1CCCC1C(F)F + C | reverse of the exchange of groups with methane | -9.7 |
| CC1CC(Cl)CC1C(F)F + Cl → CC1CCCC1C(F)F + ClCl | reverse of the chlorination of a saturated carbon | 32.1 |
| CNC(C)CCCl → CN=C(C)CCCl + [H][H] | reverse of the hydrogenation of the C=N bond | 19.2 |
| CN=C(C)CCO + Cl → CN=C(C)CCCl + O | reverse of the exchange of chlorine for hydroxyl | -3.5 |
| CN=C(C)C(Cl)CCl + Cl → CN=C(C)CCCl + ClCl | reverse of the chlorination of a saturated carbon | 28.3 |
| CN=C(CCl)CCCl + Cl → CN=C(C)CCCl + ClCl | reverse of the chlorination of a saturated carbon | 25.6 |
| CCCl + CN=C(C)C → CN=C(C)CCCl + C | reverse of the exchange of groups with methane | -3.1 |
| CC + CN=CCCCl → CN=C(C)CCCl + C | reverse of the exchange of groups with methane | -6.8 |
| C=CC(C)=NC + Cl → CN=C(C)CCCl | reverse of the loss of hydrogen chloride | -13.8 |
| C#Cc1nc(C(N)Cl)cs1 + Cl → C#Cc1nc(CN)cs1 + ClCl | reverse of the chlorination of a saturated carbon | 33.5 |
| C=Cc1nc(CN)cs1 → C#Cc1nc(CN)cs1 + [H][H] | reverse of the hydrogenation of the C#C bond to C=C | 44.9 |
| C#Cc1nc(C)cs1 + CN → C#Cc1nc(CN)cs1 + C | reverse of the exchange of groups with methane | -4.3 |
| C#Cc1nc(CN)c(Cl)s1 + Cl → C#Cc1nc(CN)cs1 + ClCl | reverse of the chlorination of the aromatic ring | 23.7 |
| C#Cc1nc(CN)c([N+](=O)[O-])s1 + O → C#Cc1nc(CN)cs1 + O[N+](=O)[O-] | reverse of the nitration of the aromatic ring with nitric acid | 23.1 |
| C#C + Cc1nc(CN)cs1 → C#Cc1nc(CN)cs1 + C | reverse of the exchange of groups with methane | -3.9 |
| CC(CCC(=O)O)C(N)=O → CC(C#N)CCC(=O)O + O | reverse of the addition of water to the C≡N bond | 18.1 |
| CNC(=O)CCC(C)C#N + O → CC(C#N)CCC(=O)O + CN | reverse of the condensation of the acid with methylamine | 7.2 |
| C#N + CC(C)CCC(=O)O → CC(C#N)CCC(=O)O + C | reverse of the exchange of groups with methane | -10.8 |
| N#CC(CCl)CCC(=O)O + Cl → CC(C#N)CCC(=O)O + ClCl | reverse of the chlorination of a saturated carbon | 26.3 |
| COC(=O)CCC(C)C#N + O → CC(C#N)CCC(=O)O + CO | reverse of the esterification with methanol | 5.1 |
| CCC(C)C#N + O=C=O → CC(C#N)CCC(=O)O | reverse of the loss of carbon dioxide | 6.1 |
| CCCC(C)C#N + O=CO → CC(C#N)CCC(=O)O + C | reverse of the exchange of groups with methane | -10.4 |
| CC(C#N)CC(Cl)C(=O)O + Cl → CC(C#N)CCC(=O)O + ClCl | reverse of the chlorination of a saturated carbon | 23.7 |
| CN=C(C)[Si](C)(C)CCl + Cl → CN=C(C)[Si](C)(C)C + ClCl | reverse of the chlorination of a saturated carbon | 26.2 |
| CNC(C)[Si](C)(C)C → CN=C(C)[Si](C)(C)C + [H][H] | reverse of the hydrogenation of the C=N bond | 19.8 |
| CN=C(CCl)[Si](C)(C)C + Cl → CN=C(C)[Si](C)(C)C + ClCl | reverse of the chlorination of a saturated carbon | 27.2 |
| CC + CN=C[Si](C)(C)C → CN=C(C)[Si](C)(C)C + C | reverse of the exchange of groups with methane | -5.0 |
| CC=CC(F)Cl → CC=C=CF + Cl | reverse of the addition of hydrogen chloride to the C=C bond | 30.8 |
| CC(Cl)C=CF → CC=C=CF + Cl | reverse of the addition of hydrogen chloride to the C=C bond | 29.6 |
| CC(O)C=CF → CC=C=CF + O | reverse of the addition of water to the C=C bond | 24.9 |
| CCC(O)=CF → CC=C=CF + O | reverse of the addition of water to the C=C bond | 28.7 |
| CCC(Br)=CF → CC=C=CF + Br | reverse of the addition of hydrogen bromide to the C=C bond | 29.4 |
| CC=C1CC=CCC1F → CC=C=CF + C=CC=C | reverse of the Diels-Alder reaction with 1,3-butadiene | 57.4 |
| CC1CC=CCC1=CF → CC=C=CF + C=CC=C | reverse of the Diels-Alder reaction with 1,3-butadiene | 55.2 |
| FC=C=CCCl + Cl → CC=C=CF + ClCl | reverse of the chlorination of a saturated carbon | 26.3 |
| CC#CCC(Cl)C(O)Cl + Cl → CC#CCC(Cl)CO + ClCl | reverse of the chlorination of a saturated carbon | 32.5 |
| C#CC + CCC(Cl)CO → CC#CCC(Cl)CO + C | reverse of the exchange of groups with methane | -5.4 |
| CC#CCC(O)CO + Cl → CC#CCC(Cl)CO + O | reverse of the exchange of chlorine for hydroxyl | -3.4 |
| CC=CCC(Cl)CO → CC#CCC(Cl)CO + [H][H] | reverse of the hydrogenation of the C#C bond to C=C | 38.7 |
| CC#CCC=CO + Cl → CC#CCC(Cl)CO | reverse of the loss of hydrogen chloride | -14.2 |
| CC#CC=CCO + Cl → CC#CCC(Cl)CO | reverse of the loss of hydrogen chloride | -14.9 |
| C=C(Cl)CC#CC + O → CC#CCC(Cl)CO | reverse of the loss of water | -10.0 |
| CC#CCC(Cl)C=O + [H][H] → CC#CCC(Cl)CO | reverse of the loss of hydrogen from the alcohol | -21.6 |